**Electron affinities of radicals (calculated, isolated molecules, 298.15 K, from a machine-learned potential, ±0.5 kcal/mol)**

radical: anion; electron affinity (kcal/mol)
[O]CCNc1cccc(O)c1: [O-]CCNc1cccc(O)c1; 57.6
OCC[N]c1cccc(O)c1: OCC[N-]c1cccc(O)c1; 47.4
[O]c1cccc(NCCO)c1: [O-]c1cccc(NCCO)c1; 53.1